**Effects of one substituent (computed, gas phase, 298.15 K, from a machine-learned potential, ±2 kJ/mol)**

**Bond dissociation enthalpy**

substituent: molecule; product; bond dissociation enthalpy (kJ/mol)
cyano: N#CCSCC1CC1; [CH2]C#N + [S]CC1CC1; 277
formyl: O=CCSCC1CC1; [CH2]C=O + [S]CC1CC1; 285
acetoxy: CC(=O)OCSCC1CC1; [CH2]OC(C)=O + [S]CC1CC1; 304
methyl: CCSCC1CC1; [CH2]C + [S]CC1CC1; 306
trifluoromethyl: FC(F)(F)CSCC1CC1; [CH2]C(F)(F)F + [S]CC1CC1; 315

**Deprotonation enthalpy**

substituent: molecule; product; deprotonation enthalpy (kJ/mol)
methylsulfonyl: COC(=O)c1nc(S(C)(=O)=O)c[nH]1; COC(=O)c1nc(S(C)(=O)=O)c[n-]1; 1362
formyl: COC(=O)c1nc(C=O)c[nH]1; COC(=O)c1nc(C=O)c[n-]1; 1379
bromo: COC(=O)c1nc(Br)c[nH]1; COC(=O)c1nc(Br)c[n-]1; 1391
acetoxy: COC(=O)c1nc(OC(C)=O)c[nH]1; COC(=O)c1nc(OC(C)=O)c[n-]1; 1399
phenyl: COC(=O)c1nc(-c2ccccc2)c[nH]1; COC(=O)c1nc(-c2ccccc2)c[n-]1; 1407

**Hydrogenation of the C=O bond with [H][H]**

substituent: molecule; product; reaction enthalpy (kJ/mol)
carboxy: CSC(=O)C(=O)C(=O)O; CSC(=O)C(O)C(=O)O; -125
H: CSC(=O)C=O; CSC(=O)CO; -109
dihydroxyboryl: CSC(=O)C(=O)B(O)O; CSC(=O)C(O)B(O)O; -99
4-cyanophenyl: CSC(=O)C(=O)c1ccc(C#N)cc1; CSC(=O)C(O)c1ccc(C#N)cc1; -82
ethyl: CCC(=O)C(=O)SC; CCC(O)C(=O)SC; -77